Electron affinities of radicals, calculated (gas phase, 298.15 K, machine-learned potential, ±2 kJ/mol)

| radical | anion | electron affinity (kJ/mol) |
| --- | --- | --- |
| [CH2]C(=O)Nc1cnc(C(=O)OC)nc1 | [CH2-]C(=O)Nc1cnc(C(=O)OC)nc1 | 242 |
| COC(=O)c1ncc([S])cn1 | COC(=O)c1ncc([S-])cn1 | 311 |
| COc1cnc(C([O])=O)nc1 | COc1cnc(C(=O)[O-])nc1 | 324 |
| COC(=O)c1ncc([N]C(C)=O)cn1 | COC(=O)c1ncc([N-]C(C)=O)cn1 | 334 |